**Proton affinities (computed, gas phase, 298.15 K, ±0.5 kcal/mol)**

CCN1CCOC(C(F)(F)F)C1:

| ion formed | atom | proton affinity (kcal/mol) |
| --- | --- | --- |
| CC[NH+]1CCOC(C(F)(F)F)C1 | N | 222.0 |
| CCN1CC[OH+]C(C(F)(F)F)C1 | O | 187.3 |

CC(=O)NC1CCCC1NC(C)=O:

| ion formed | atom | proton affinity (kcal/mol) |
| --- | --- | --- |
| CC(=O)NC1CCCC1NC(C)=[OH+] | O | 226.8 |

NCc1nn[nH]n1:

| ion formed | atom | proton affinity (kcal/mol) |
| --- | --- | --- |
| [NH3+]Cc1nn[nH]n1 | N | 214.7 |
| NCc1n[nH]n[nH+]1 | N | 211.9 |
| NCc1nn[nH][nH+]1 | N | 197.8 |
| NCc1n[nH][nH+]n1 | N | 189.4 |

CC(=O)NC1CCCCC1c1ccccc1:

| ion formed | atom | proton affinity (kcal/mol) |
| --- | --- | --- |
| CC(=[OH+])NC1CCCCC1c1ccccc1 | O | 221.3 |

C#CCNC(=O)C(S)CC:

| ion formed | atom | proton affinity (kcal/mol) |
| --- | --- | --- |
| C#CCNC(=[OH+])C(S)CC | O | 211.3 |
| C#CCNC(=O)C([SH2+])CC | S | 194.3 |

CC(=O)C(=O)CC(C)(C)C:

| ion formed | atom | proton affinity (kcal/mol) |
| --- | --- | --- |
| CC(=O)C(=[OH+])CC(C)(C)C | O | 194.8 |
| CC(=[OH+])C(=O)CC(C)(C)C | O | 193.3 |

O=C(O)c1ccc2ccc(O)nc2c1:

| ion formed | atom | proton affinity (kcal/mol) |
| --- | --- | --- |
| O=C(O)c1ccc2ccc(O)[nH+]c2c1 | N | 219.9 |
| OC(=[OH+])c1ccc2ccc(O)nc2c1 | O | 199.5 |
| O=C(O)c1ccc2ccc([OH2+])nc2c1 | O | 175.4 |